A distorted molecule: calculated positions (Å), relaxed positions (Å), forces (eV/Å, ±0.009) and work on the way back, half of force times distance (eV); atoms in the order of the SMILES, hydrogens last

OB(O)/C=C\C=C/c1ccco1

atom x y z x0 y0 z0 Fx Fy Fz work
O1 -2.527 0.993 2.579 -2.504 0.966 2.592 -0.038 0.030 -0.021 -0.001
B2 -1.890 2.128 2.132 -1.877 2.100 2.164 -0.474 -0.682 0.974 0.022
O3 -2.265 3.283 2.741 -2.267 3.274 2.754 0.361 1.640 -0.230 -0.009
C4 -0.775 2.096 1.099 -0.773 2.081 1.066 0.504 -2.988 -1.745 0.052
C5 -0.294 0.998 0.361 -0.267 1.025 0.389 0.211 2.775 0.880 0.053
C6 -0.681 -0.356 0.540 -0.683 -0.350 0.566 -1.763 1.353 1.614 0.027
C7 -0.222 -1.405 -0.090 -0.187 -1.430 -0.078 0.997 -2.559 -1.084 0.043
C8 0.827 -1.539 -1.071 0.846 -1.534 -1.077 -0.178 1.353 -0.032 0.002
C9 1.302 -2.625 -1.686 1.342 -2.647 -1.696 1.388 -1.486 -1.297 0.051
C10 2.354 -2.225 -2.588 2.354 -2.201 -2.596 -0.056 3.071 0.410 0.035
C11 2.425 -0.791 -2.452 2.401 -0.852 -2.463 -1.621 -5.410 0.642 0.181
O12 1.480 -0.441 -1.548 1.493 -0.426 -1.545 0.262 1.365 0.157 0.012
H13 -3.153 1.169 3.293 -3.149 1.170 3.273 0.243 0.099 -0.330 0.004
H14 -1.791 4.082 2.418 -1.798 4.038 2.422 -0.594 -1.098 0.399 0.027
H15 -0.360 3.018 0.814 -0.340 3.044 0.804 0.622 1.153 -0.336 0.023
H16 0.495 1.205 -0.370 0.509 1.205 -0.342 -0.365 -0.093 0.260 0.001
H17 -1.474 -0.516 1.272 -1.467 -0.529 1.289 0.247 -0.013 -0.205 -0.001
H18 -0.633 -2.384 0.168 -0.609 -2.395 0.175 0.054 0.312 -0.055 -0.001
H19 0.982 -3.636 -1.527 1.019 -3.657 -1.519 -0.114 -0.101 0.087 -0.001
H20 2.981 -2.804 -3.257 2.964 -2.796 -3.251 -0.285 -0.026 0.281 0.003
H21 3.027 -0.097 -2.937 2.993 -0.085 -2.925 0.599 1.307 -0.373 -0.005

Sum of the work: 0.517 eV. Energy above the relaxed shape: 0.532 eV